Computed electron affinities of radicals (isolated molecules, 298.15 K, ±2 kJ/mol)

| radical | anion | electron affinity (kJ/mol) |
| --- | --- | --- |
| CC[C]1CC(Cl)CCC1=O | CC[C-]1CC(Cl)CCC1=O | 182.4 |
| CCC1CC(Cl)C[CH]C1=O | CCC1CC(Cl)C[CH-]C1=O | 195.6 |
| CC[C]1CC(N(C)C)CCC1=O | CC[C-]1CC(N(C)C)CCC1=O | 155.7 |
| CCC1CC(N(C)C)C[CH]C1=O | CCC1CC(N(C)C)C[CH-]C1=O | 165.8 |
| CC[C]1CC(N)CCC1=O | CC[C-]1CC(N)CCC1=O | 156.8 |
| CCC1CC([NH])CCC1=O | CCC1CC([NH-])CCC1=O | 127.3 |
| CCC1CC(N)C[CH]C1=O | CCC1CC(N)C[CH-]C1=O | 167.0 |
| CC[C]1CC(OC)CCC1=O | CC[C-]1CC(OC)CCC1=O | 161.4 |
| CCC1CC(OC)C[CH]C1=O | CCC1CC(OC)C[CH-]C1=O | 169.1 |
| CC[C]1CC(S)CCC1=O | CC[C-]1CC(S)CCC1=O | 174.5 |
| CCC1CC([S])CCC1=O | CCC1CC([S-])CCC1=O | 243.6 |
| CCC1CC(S)C[CH]C1=O | CCC1CC(S)C[CH-]C1=O | 183.0 |
| CC[C]1CC([N+](=O)[O-])CCC1=O | CC[C-]1CC([N+](=O)[O-])CCC1=O | 202.1 |
| CCC1CC([N+](=O)[O-])C[CH]C1=O | CCC1CC([N+](=O)[O-])C[CH-]C1=O | 210.4 |
| CCC1C[CH]C(=O)C(C#N)C1 | CCC1C[CH-]C(=O)C(C#N)C1 | 210.4 |
| CCC1CCC(=O)[C](C#N)C1 | CCC1CCC(=O)[C-](C#N)C1 | 250.6 |
| CCC1CCC(=O)[C](C(=O)O)C1 | CCC1CCC(=O)[C-](C(=O)O)C1 | 286.3 |
| CCC1CCC(=O)C(C([O])=O)C1 | CCC1CCC(=O)C(C(=O)[O-])C1 | 375.7 |
| CCC1C[CH]C(=O)C(C(C)(C)C)C1 | CCC1C[CH-]C(=O)C(C(C)(C)C)C1 | 173.2 |
| CCC1CCC(=O)[C](C(C)(C)C)C1 | CCC1CCC(=O)[C-](C(C)(C)C)C1 | 161.3 |
| CCC1C[CH]C(=O)C(C(N)=O)C1 | CCC1C[CH-]C(=O)C(C(N)=O)C1 | 213.1 |
| CCC1CCC(=O)[C](C(N)=O)C1 | CCC1CCC(=O)[C-](C(N)=O)C1 | 250.1 |
| CCC1CCC(=O)C(C([NH])=O)C1 | CCC1CCC(=O)C(C([NH-])=O)C1 | 314.2 |
| CCC1C[CH]C(=O)C(C)C1 | CCC1C[CH-]C(=O)C(C)C1 | 157.8 |
| CCC1CCC(=O)[C](C)C1 | CCC1CCC(=O)[C-](C)C1 | 144.5 |
| CCC1C[CH]C(=O)C(CC)C1 | CCC1C[CH-]C(=O)C(CC)C1 | 157.6 |
| CC[C]1CC(CC)CCC1=O | CC[C-]1CC(CC)CCC1=O | 149.5 |